# Reaction enthalpies from bond strengths (calculated, isolated molecules, 298.15 K, bond dissociation enthalpies in kJ/mol, ±2 kJ/mol)

[N-]=[N+]=CCC(=O)OCC1CC1 + ClCl -> O=C(CCl)OCC1CC1 + [N-]=[N+]=CCl: ΔH -45 kJ/mol
  broken: C-C in [N-]=[N+]=CCC(=O)OCC1CC1 340, Cl-Cl in ClCl 242
  formed: C-Cl in O=C(CCl)OCC1CC1 320, C-Cl in [N-]=[N+]=CCl 307